## Bond strengths, computed (gas phase, 298.15 K, ±1.9 kJ/mol)

### FC(F)N1CCN=N1

bond,radicals formed,bond dissociation enthalpy (kJ/mol)
C-F,fluorine atom ([F]) + F[CH]N1CCN=N1,502.2
C-N,F[CH]F + C1CN=N[N]1,364.9
C-H,F[C](F)N1CCN=N1 + hydrogen atom ([H]),433.6
C-H,FC(F)N1[CH]CN=N1 + hydrogen atom ([H]),391.4
C-H,FC(F)N1C[CH]N=N1 + hydrogen atom ([H]),348.6

### FCC1CN=NN1

bond,radicals formed,bond dissociation enthalpy (kJ/mol)
C-F,fluorine atom ([F]) + [CH2]C1CN=NN1,471.4
C-C,[CH2]F + [CH]1CN=NN1,349.5
C-H,F[CH]C1CN=NN1 + hydrogen atom ([H]),420.5
C-H,FC[C]1CN=NN1 + hydrogen atom ([H]),380.1
C-H,FCC1[CH]N=NN1 + hydrogen atom ([H]),351.2
N-H,FCC1CN=N[N]1 + hydrogen atom ([H]),394.3